Conformers, calculated (gas phase, atoms numbered as in the SMILES, hydrogens last, ±0.1 kcal/mol):

CO[C@@H]1Oc2nc[nH]c2[C@@H]2CCCC[C@@H]12

conformer	shape	energy above the lowest (kcal/mol)
1	C1-O2-C3-O4 -63°; C9 on C10 equatorial; C3 on C15 equatorial	0.00
2	C1-O2-C3-O4 62°; C9 on C10 equatorial; C3 on C15 equatorial	1.82
3	C1-O2-C3-O4 -64°	5.09

CO[C@@H]1Oc2nc[nH]c2[C@@H]2CCCC[C@H]12

conformer	shape	energy above the lowest (kcal/mol)
1	C1-O2-C3-O4 -60°; C9 on C10 equatorial; C3 on C15 axial	0.00
2	C1-O2-C3-O4 -64°; C9 on C10 axial; C3 on C15 equatorial	0.12
3	C1-O2-C3-O4 -60°	3.71
4	C1-O2-C3-O4 -144°; C9 on C10 axial; C3 on C15 equatorial	4.26

CO[C@@H]1Oc2nc[nH]c2[C@H]2CCCC[C@@H]12

conformer	shape	energy above the lowest (kcal/mol)
1	C1-O2-C3-O4 -60°; C9 on C10 axial; C3 on C15 equatorial	0.00
2	C1-O2-C3-O4 -64°; C9 on C10 equatorial; C3 on C15 axial	2.92
3	C1-O2-C3-O4 62°; C9 on C10 equatorial; C3 on C15 axial	4.81
4	C1-O2-C3-O4 -59°	5.12

CO[C@@H]1S[C@@](C)(C(C)(C)C)O[C@@H]2CC[C@](C)(C(C)=O)C[C@@H]12

conformer	shape	energy above the lowest (kcal/mol)
1	C1-O2-C3-S4 -66°; S4-C5-C7-C8 -174°; C14-C15-C17-C18 -162°	0.00
2	C1-O2-C3-S4 -66°; S4-C5-C7-C8 -56°; C14-C15-C17-C18 -161°	0.06
3	C1-O2-C3-S4 -67°; S4-C5-C7-C8 66°; C14-C15-C17-C18 43°	0.72
4	C1-O2-C3-S4 69°; S4-C5-C7-C8 -176°; C14-C15-C17-C18 46°	3.92